Conformers, calculated (gas phase, atoms numbered as in the SMILES, hydrogens last, ±0.1 kcal/mol):

N[C@@H](/N=N/[C@H]1CCO[C@]1(S)CO)Nc1scnc1Br

{"conformer": "1", "shape": "H20-N1-C2-N3 180°; N1-C2-N3-N4 99°; N3-N4-C5-C6 11°; O8-C9-S10-H28 -77°; O8-C9-C11-O12 62°", "delta_e_kcal_per_mol": 0.00}
{"conformer": "2", "shape": "H20-N1-C2-N3 59°; N1-C2-N3-N4 139°; N3-N4-C5-C6 124°; O8-C9-S10-H28 -50°; O8-C9-C11-O12 -63°", "delta_e_kcal_per_mol": 0.08}
{"conformer": "3", "shape": "H20-N1-C2-N3 -178°; N1-C2-N3-N4 -101°; N3-N4-C5-C6 154°; O8-C9-S10-H28 -58°; O8-C9-C11-O12 -67°", "delta_e_kcal_per_mol": 0.27}
{"conformer": "4", "shape": "H20-N1-C2-N3 155°; N1-C2-N3-N4 -117°; N3-N4-C5-C6 119°; O8-C9-S10-H28 -53°; O8-C9-C11-O12 -55°", "delta_e_kcal_per_mol": 0.67}
{"conformer": "5", "shape": "H20-N1-C2-N3 57°; N1-C2-N3-N4 102°; N3-N4-C5-C6 118°; O8-C9-S10-H28 -72°; O8-C9-C11-O12 58°", "delta_e_kcal_per_mol": 2.36}

CC#C/C=C/C=C\[Si](C)(C)C

{"conformer": "1", "shape": "C4-C5-C6-C7 -180°; C6-C7-Si8-C9 180°", "delta_e_kcal_per_mol": 0.00}
{"conformer": "2", "shape": "C4-C5-C6-C7 -180°; C6-C7-Si8-C9 -11°", "delta_e_kcal_per_mol": 0.54}
{"conformer": "3", "shape": "C4-C5-C6-C7 43°; C6-C7-Si8-C9 149°", "delta_e_kcal_per_mol": 3.81}

CC#C/C=C\C=C\[Si](C)(C)C

{"conformer": "1", "shape": "C4-C5-C6-C7 -180°; C6-C7-Si8-C9 1°", "delta_e_kcal_per_mol": 0.00}
{"conformer": "2", "shape": "C4-C5-C6-C7 180°; C6-C7-Si8-C9 -179°", "delta_e_kcal_per_mol": 1.15}
{"conformer": "3", "shape": "C4-C5-C6-C7 -21°; C6-C7-Si8-C9 -123°", "delta_e_kcal_per_mol": 3.55}
{"conformer": "4", "shape": "C4-C5-C6-C7 17°; C6-C7-Si8-C9 122°", "delta_e_kcal_per_mol": 3.56}

C#Cc1cn(/C=N\O)nn1

{"conformer": "1", "shape": "C4-N5-C6-N7 0°; C6-N7-O8-H14 180°", "delta_e_kcal_per_mol": 0.00}
{"conformer": "2", "shape": "C4-N5-C6-N7 180°; C6-N7-O8-H14 0°; hydrogen bond O8-H···N9 1.80 Å", "delta_e_kcal_per_mol": 3.39}
{"conformer": "3", "shape": "C4-N5-C6-N7 180°; C6-N7-O8-H14 -180°", "delta_e_kcal_per_mol": 6.35}

CC(=O)OCC(=O)/C=C/CCO

{"conformer": "1", "shape": "C1-C2-O4-C5 172°; C2-O4-C5-C6 -74°; O4-C5-C6-O7 -3°; C5-C6-C8-C9 -4°; C8-C9-C10-C11 105°", "delta_e_kcal_per_mol": 0.00}
{"conformer": "2", "shape": "C1-C2-O4-C5 -173°; C2-O4-C5-C6 74°; O4-C5-C6-O7 1°; C5-C6-C8-C9 -1°; C8-C9-C10-C11 -127°", "delta_e_kcal_per_mol": 0.68}
{"conformer": "3", "shape": "C1-C2-O4-C5 173°; C2-O4-C5-C6 -74°; O4-C5-C6-O7 -1°; C5-C6-C8-C9 -2°; C8-C9-C10-C11 116°", "delta_e_kcal_per_mol": 0.84}
{"conformer": "4", "shape": "C1-C2-O4-C5 178°; C2-O4-C5-C6 -63°; O4-C5-C6-O7 158°; C5-C6-C8-C9 -19°; C8-C9-C10-C11 -114°", "delta_e_kcal_per_mol": 0.86}
{"conformer": "5", "shape": "C1-C2-O4-C5 173°; C2-O4-C5-C6 -74°; O4-C5-C6-O7 0°; C5-C6-C8-C9 -177°; C8-C9-C10-C11 6°", "delta_e_kcal_per_mol": 0.97}

C=CO[C@@H](/C=C/C(=O)OC)Cc1ccccc1

{"conformer": "1", "shape": "C1-C2-O3-C4 -6°; C2-O3-C4-C5 81°; O3-C4-C5-C6 8°; C5-C6-C7-O8 -179°; C6-C7-O9-C10 180°", "delta_e_kcal_per_mol": 0.00}
{"conformer": "2", "shape": "C1-C2-O3-C4 -1°; C2-O3-C4-C5 73°; O3-C4-C5-C6 -149°; C5-C6-C7-O8 -179°; C6-C7-O9-C10 -179°", "delta_e_kcal_per_mol": 0.06}
{"conformer": "3", "shape": "C1-C2-O3-C4 -1°; C2-O3-C4-C5 157°; O3-C4-C5-C6 2°; C5-C6-C7-O8 -178°; C6-C7-O9-C10 -180°", "delta_e_kcal_per_mol": 0.26}
{"conformer": "4", "shape": "C1-C2-O3-C4 -6°; C2-O3-C4-C5 80°; O3-C4-C5-C6 10°; C5-C6-C7-O8 179°; C6-C7-O9-C10 -180°", "delta_e_kcal_per_mol": 0.64}
{"conformer": "5", "shape": "C1-C2-O3-C4 -6°; C2-O3-C4-C5 83°; O3-C4-C5-C6 6°; C5-C6-C7-O8 -1°; C6-C7-O9-C10 -180°", "delta_e_kcal_per_mol": 0.79}